## Conformers, computed (isolated molecules, atoms numbered as in the SMILES, hydrogens last, from a machine-learned potential, ±0.4 kJ/mol)

### Nc1cc2ccc(O)cc2o1

{"conformer": "1", "shape": "H12-N1-C2-C3 23°; C6-C7-O8-H17 1°", "relative_energy_kj_per_mol": 0.0}
{"conformer": "2", "shape": "H12-N1-C2-C3 149°; C6-C7-O8-H17 180°", "relative_energy_kj_per_mol": 0.9}

### Fc1nnoc1C[C@H]1CCC[C@H]2OCC[C@@H]2OC1

{"conformer": "1", "shape": "O5-C6-C7-C8 -77°; C6-C7-C8-C9 -55°", "relative_energy_kj_per_mol": 0.0}
{"conformer": "2", "shape": "O5-C6-C7-C8 -62°; C6-C7-C8-C9 176°", "relative_energy_kj_per_mol": 0.8}
{"conformer": "3", "shape": "O5-C6-C7-C8 -75°; C6-C7-C8-C9 -54°", "relative_energy_kj_per_mol": 1.1}
{"conformer": "4", "shape": "O5-C6-C7-C8 -82°; C6-C7-C8-C9 -57°", "relative_energy_kj_per_mol": 1.6}
{"conformer": "5", "shape": "O5-C6-C7-C8 -66°; C6-C7-C8-C9 167°", "relative_energy_kj_per_mol": 1.7}